**Conformers of c1ccc(CC[C@]23CCCS[C@H]2CC[C@@H]2CCCC[C@@H]23)cc1 (calculated, gas phase, atoms numbered as in the SMILES, hydrogens last, machine-learned potential, ±0.004 eV)**

conformer: shape, relative energy (eV)
1: C3-C4-C5-C6 -86°; C4-C5-C6-C7 -175°; C5-C6-C7-C8 -59°; C6 on C7 axial; C20 on C7 equatorial; C13 on C12 axial; C6 on C7 equatorial; C8 on C7 axial; S11 on C12 equatorial; C16 on C15 equatorial; C19 on C20 axial; C14 on C15 axial; C7 on C20 equatorial, 0.000
2: C3-C4-C5-C6 161°; C4-C5-C6-C7 -170°; C5-C6-C7-C8 -59°; C6 on C7 axial; C20 on C7 equatorial; C13 on C12 axial; C6 on C7 equatorial; C8 on C7 axial; S11 on C12 equatorial; C16 on C15 equatorial; C19 on C20 axial; C14 on C15 axial; C7 on C20 equatorial, 0.044
3: C3-C4-C5-C6 -120°; C4-C5-C6-C7 82°; C5-C6-C7-C8 -67°; C6 on C7 axial; C20 on C7 equatorial; C13 on C12 axial; C6 on C7 equatorial; C8 on C7 axial; S11 on C12 equatorial; C16 on C15 equatorial; C19 on C20 axial; C14 on C15 axial; C7 on C20 equatorial, 0.048
4: C3-C4-C5-C6 63°; C4-C5-C6-C7 74°; C5-C6-C7-C8 -70°; C6 on C7 axial; C20 on C7 equatorial; C13 on C12 axial; C6 on C7 equatorial; C8 on C7 axial; S11 on C12 equatorial; C16 on C15 equatorial; C19 on C20 axial; C14 on C15 axial; C7 on C20 equatorial, 0.050
5: C3-C4-C5-C6 -71°; C4-C5-C6-C7 -75°; C5-C6-C7-C8 -50°; C6 on C7 axial; C20 on C7 equatorial; C13 on C12 axial; C6 on C7 equatorial; C8 on C7 axial; S11 on C12 equatorial; C16 on C15 equatorial; C19 on C20 axial; C14 on C15 axial; C7 on C20 equatorial, 0.061